**Effects of one substituent (computed, gas phase, 298.15 K, ±0.5 kcal/mol)**

Bond dissociation enthalpy

substituent: molecule, product, bond dissociation enthalpy (kcal/mol)
H: Nc1c[nH]c2ccccc12, NC1=C[N]c2ccccc21 + [H], 80.1
amino: Nc1ccc2c(N)c[nH]c2c1, NC1=C[N]c2cc(N)ccc21 + [H], 78.4
dimethylamino: CN(C)c1ccc2c(N)c[nH]c2c1, CN(C)c1ccc2c(c1)[N]C=C2N + [H], 78.3
chloro: Nc1c[nH]c2cc(Cl)ccc12, NC1=C[N]c2cc(Cl)ccc21 + [H], 80.2
vinyl: C=Cc1ccc2c(N)c[nH]c2c1, C=Cc1ccc2c(c1)[N]C=C2N + [H], 79.8
bromo: Nc1c[nH]c2cc(Br)ccc12, NC1=C[N]c2cc(Br)ccc21 + [H], 80.3
methylsulfonyl: CS(=O)(=O)c1ccc2c(N)c[nH]c2c1, CS(=O)(=O)c1ccc2c(c1)[N]C=C2N + [H], 81.5
carboxy: Nc1c[nH]c2cc(C(=O)O)ccc12, NC1=C[N]c2cc(C(=O)O)ccc21 + [H], 80.9

substituent: molecule, product, bond dissociation enthalpy (kcal/mol)
chloromethyl: O=C(NCCl)NCCl, O=C([N]CCl)NCCl + [H], 106.5
H: NC(=O)NCCl, [NH]C(=O)NCCl + [H], 109.0
allyl: C=CCNC(=O)NCCl, C=CC[N]C(=O)NCCl + [H], 103.8
fluoromethyl: O=C(NCF)NCCl, O=C([N]CF)NCCl + [H], 105.8
bromo: O=C(NBr)NCCl, O=C([N]Br)NCCl + [H], 95.2
methylthio: CSNC(=O)NCCl, CS[N]C(=O)NCCl + [H], 87.6

Proton affinity

substituent: molecule, product, proton affinity (kcal/mol)
formyl: O=CCOC(=O)CS, O=CCOC(=[OH+])CS, 196.0
mercapto: O=C(CS)OCS, [OH+]=C(CS)OCS, 198.4
trifluoromethyl: O=C(CS)OCC(F)(F)F, [OH+]=C(CS)OCC(F)(F)F, 191.7
methyl: CCOC(=O)CS, CCOC(=[OH+])CS, 202.3
ethyl: CCCOC(=O)CS, CCCOC(=[OH+])CS, 197.8
chloro: O=C(CS)OCCl, [OH+]=C(CS)OCCl, 193.8
4-chlorophenyl: O=C(CS)OCc1ccc(Cl)cc1, [OH+]=C(CS)OCc1ccc(Cl)cc1, 202.3
methylthio: CSCOC(=O)CS, CSCOC(=[OH+])CS, 200.4